# Computed conformers of C[C@]1(OC(=O)[C@H]2CN[C@@H]3CCCS[C@@H]32)S[C@@H]1[N+](=O)[O-] (isolated molecules, atoms numbered as in the SMILES, hydrogens last, from a machine-learned potential, ±0.4 kJ/mol)

conformer	shape	relative energy (kJ/mol)
1	C1-C2-O3-C4 79°; C2-O3-C4-O5 0°; O3-C4-C6-C7 150°; S15-C16-N17-O18 153°; N8 on C9 axial; C6 on C14 equatorial	0.00
2	C1-C2-O3-C4 79°; C2-O3-C4-O5 3°; O3-C4-C6-C7 -65°; S15-C16-N17-O18 154°; N8 on C9 axial; C6 on C14 equatorial	1.96
3	C1-C2-O3-C4 -76°; C2-O3-C4-O5 0°; O3-C4-C6-C7 93°; S15-C16-N17-O18 -13°	4.03
4	C1-C2-O3-C4 -76°; C2-O3-C4-O5 0°; O3-C4-C6-C7 -69°; S15-C16-N17-O18 172°; N8 on C9 equatorial; C6 on C14 axial	4.88
5	C1-C2-O3-C4 -74°; C2-O3-C4-O5 -3°; O3-C4-C6-C7 145°; S15-C16-N17-O18 172°	6.53